Proton affinities of CC(=O)ON1CCN(C(N)=O)CC1, calculated (gas phase, 298.15 K, ±0.02 eV)

ion formed                   atom  proton affinity (eV)
CC(=O)O[NH+]1CCN(C(N)=O)CC1  N     9.605
CC(=O)ON1CCN(C(N)=[OH+])CC1  O     9.345
CC(=[OH+])ON1CCN(C(N)=O)CC1  O     9.052